## Bond strengths of CNc1c[nH]cn1, calculated (isolated molecules, 298.15 K, machine-learned potential, ±0.4 kcal/mol)

bond	radicals formed	bond dissociation enthalpy (kcal/mol)
C-N	[CH3] + [NH]c1c[nH]cn1	68.6
N-H	CNC1=C[N]C=N1 + [H]	80.8
N-H	C[N]c1c[nH]cn1 + [H]	85.0
C-H	[CH2]Nc1c[nH]cn1 + [H]	91.6
C-N	C[NH] + [c]1c[nH]cn1	105.4
C-H	CNc1[c][nH]cn1 + [H]	111.0
C-H	CNc1c[nH][c]n1 + [H]	117.0